Proton affinities of CC(=O)NCNC(=O)CCO, computed (gas phase, 298.15 K, ±0.5 kcal/mol)

| ion formed | atom | proton affinity (kcal/mol) |
| --- | --- | --- |
| CC(=O)NCNC(=[OH+])CCO | O | 227.7 |
| CC(=[OH+])NCNC(=O)CCO | O | 227.3 |